**Bonds broken and formed, computed (isolated molecules, 298.15 K, bond dissociation enthalpies in kJ/mol, ±2 kJ/mol)**

O=Cc1ccccc1[N+](=O)[O-] + water (O) -> formic acid (O=CO) + nitrobenzene (O=[N+]([O-])c1ccccc1)
Broken: C-C in O=Cc1ccccc1[N+](=O)[O-] 401, O-H in water (O) 496
Formed: C-O in formic acid (O=CO) 457, C-H in nitrobenzene (O=[N+]([O-])c1ccccc1) 484
ΔH = 897 - 941 = -44 kJ/mol